## Calculated conformers (gas phase, atoms numbered as in the SMILES, hydrogens last, machine-learned potential, ±0.4 kJ/mol)

### CC(C)c1cccc(/C=C/CC(F)(F)F)c1

conformer,shape,ΔE (kJ/mol)
1,C1-C2-C4-C5 -64°; C7-C8-C9-C10 172°; C9-C10-C11-C12 119°; C10-C11-C12-F13 -62°,0.00
2,C1-C2-C4-C5 111°; C7-C8-C9-C10 165°; C9-C10-C11-C12 -119°; C10-C11-C12-F13 -177°,0.15
3,C1-C2-C4-C5 116°; C7-C8-C9-C10 -16°; C9-C10-C11-C12 115°; C10-C11-C12-F13 57°,0.31
4,C1-C2-C4-C5 -62°; C7-C8-C9-C10 -12°; C9-C10-C11-C12 119°; C10-C11-C12-F13 179°,0.31
5,C1-C2-C4-C5 113°; C7-C8-C9-C10 166°; C9-C10-C11-C12 118°; C10-C11-C12-F13 178°,0.32

### CC(C)c1cccc(/C=C/CS(C)(=O)=O)c1

conformer,shape,ΔE (kJ/mol)
1,C1-C2-C4-C5 60°; C7-C8-C9-C10 165°; C9-C10-C11-S12 -116°; C10-C11-S12-C13 66°,0.00
2,C1-C2-C4-C5 118°; C7-C8-C9-C10 -177°; C9-C10-C11-S12 115°; C10-C11-S12-C13 -64°,0.06
3,C1-C2-C4-C5 123°; C7-C8-C9-C10 -162°; C9-C10-C11-S12 117°; C10-C11-S12-C13 -66°,0.14
4,C1-C2-C4-C5 -121°; C7-C8-C9-C10 -11°; C9-C10-C11-S12 -116°; C10-C11-S12-C13 64°,0.28
5,C1-C2-C4-C5 63°; C7-C8-C9-C10 14°; C9-C10-C11-S12 116°; C10-C11-S12-C13 -65°,0.44